**Electron affinities of radicals, computed (isolated molecules, 298.15 K, ±2 kJ/mol)**

radical: anion, electron affinity (kJ/mol)
COC(=O)c1cccc(C[NH])c1OC(C)=O: COC(=O)c1cccc(C[NH-])c1OC(C)=O, 139.2
[CH2]C(=O)Oc1c(CN)cccc1C(=O)OC: [CH2-]C(=O)Oc1c(CN)cccc1C(=O)OC, 231.3
[CH2]S(=O)(=O)CNc1ccccc1: [CH2-]S(=O)(=O)CNc1ccccc1, 240.3
CS(=O)(=O)[CH]Nc1ccccc1: CS(=O)(=O)[CH-]Nc1ccccc1, 174.9
CS(=O)(=O)C[N]c1ccccc1: CS(=O)(=O)C[N-]c1ccccc1, 226.9
N#C[CH]OC(=O)C(N)CN: N#C[CH-]OC(=O)C(N)CN, 198.4
N#CCOC(=O)[C](N)CN: N#CCOC(=O)[C-](N)CN, 150.1
N#CCOC(=O)C([NH])CN: N#CCOC(=O)C([NH-])CN, 170.1
N#CCOC(=O)C(N)C[NH]: N#CCOC(=O)C(N)C[NH-], 154.8